Conformers, computed (isolated molecules, atoms numbered as in the SMILES, hydrogens last, ±0.4 kJ/mol)

C1CC[C@@]2(CCS[C@H]3CCC[C@@H]4C[C@H]43)CCCO[C@@H]2C1:

conformer: shape, ΔE (kJ/mol)
1: C3-C4-C5-C6 74°; C4-C5-C6-S7 -176°; C5-C6-S7-C8 -69°; C6-S7-C8-C9 177°, 0.0
2: C3-C4-C5-C6 72°; C4-C5-C6-S7 -173°; C5-C6-S7-C8 72°; C6-S7-C8-C9 159°, 1.4
3: C3-C4-C5-C6 67°; C4-C5-C6-S7 175°; C5-C6-S7-C8 63°; C6-S7-C8-C9 54°, 8.1

C1CC[C@@]2(CCS[C@H]3CCC[C@@H]4C[C@@H]43)CCCO[C@@H]2C1:

1: C3-C4-C5-C6 71°; C4-C5-C6-S7 -175°; C5-C6-S7-C8 176°; C6-S7-C8-C9 171°, 0.0
2: C3-C4-C5-C6 -30°; C4-C5-C6-S7 175°; C5-C6-S7-C8 56°; C6-S7-C8-C9 -90°, 6.5
3: C3-C4-C5-C6 -93°; C4-C5-C6-S7 178°; C5-C6-S7-C8 -74°; C6-S7-C8-C9 171°, 6.9
4: C3-C4-C5-C6 74°; C4-C5-C6-S7 180°; C5-C6-S7-C8 61°; C6-S7-C8-C9 -91°, 7.2
5: C3-C4-C5-C6 -32°; C4-C5-C6-S7 177°; C5-C6-S7-C8 171°; C6-S7-C8-C9 -71°, 8.6

C1C[C@H]2C[C@H]2CO1:

1: differs in other angles, 0.0
2: differs in other angles, 3.8
3: differs in other angles, 17.6

C1C[C@H]2C[C@H]2N1:

1: differs in other angles, 0.0
2: differs in other angles, 8.4
3: differs in other angles, 14.6

C1CS[C@H]2CCC[C@H](CN[C@H]3CCC[C@@H]4C[C@@H]5C[C@@H]5[C@@H]43)[C@@H]2C1:

1: C7-C8-C9-N10 59°; C8-C9-N10-C11 -178°; C9-N10-C11-C12 -57°, 0.0
2: C7-C8-C9-N10 58°; C8-C9-N10-C11 175°; C9-N10-C11-C12 -65°, 3.7
3: C7-C8-C9-N10 -64°; C8-C9-N10-C11 172°; C9-N10-C11-C12 -65°, 3.8
4: C7-C8-C9-N10 177°; C8-C9-N10-C11 169°; C9-N10-C11-C12 69°, 6.7
5: C7-C8-C9-N10 156°; C8-C9-N10-C11 -166°; C9-N10-C11-C12 -49°, 7.8

C1C[C@H]2C[C@H]3CC[C@H]3[C@@H]2CN1:

1: C4 on C3 equatorial; C8 on C9 equatorial, 0.0
2: differs in other angles, 27.2